## Computed reaction thermochemistry (gas phase, 298.15 K, from a machine-learned potential, ±4 kJ/mol)

reaction: reaction enthalpy (kJ/mol)
Clc1ccc2cccc(Br)c2c1 + hydrogen chloride (Cl) ⇌ Clc1ccc2cccc(Cl)c2c1 + hydrogen bromide (Br): 4.2
Clc1ccc2cccc(Br)c2c1 + nitric acid (O[N+](=O)[O-]) ⇌ O=[N+]([O-])c1ccc2ccc(Cl)cc2c1Br + water (O): -93.5
C#CC1CCCC(c2ccccc2)N1 + methane (C) ⇌ acetylene (C#C) + CC1CCCC(c2ccccc2)N1: 18.1
C#CC1CCCC(c2ccccc2)N1 + nitric acid (O[N+](=O)[O-]) ⇌ C#CC1CCCC(c2ccc([N+](=O)[O-])cc2)N1 + water (O): -129.8
CSCC(=O)C(=O)Cc1ccc([N+](=O)[O-])cc1 + methylamine (CN) ⇌ CN=C(Cc1ccc([N+](=O)[O-])cc1)C(=O)CSC + water (O): -10.1
CSCC(=O)C(=O)Cc1ccc([N+](=O)[O-])cc1 + nitric acid (O[N+](=O)[O-]) ⇌ CSCC(=O)C(=O)Cc1ccc([N+](=O)[O-])c([N+](=O)[O-])c1 + water (O): -82.3